Conformers, computed (isolated molecules, atoms numbered as in the SMILES, hydrogens last, ±0.4 kJ/mol):

**CN(C)c1nccc(OC(F)(F)F)n1**

conformer	shape	energy above the lowest (kJ/mol)
1	C1-N2-C4-N5 169°; C7-C8-O9-C10 -179°; C8-O9-C10-F11 -62°	0.0
2	C1-N2-C4-N5 12°; C7-C8-O9-C10 -2°; C8-O9-C10-F11 -179°	7.2

**C#Cc1cccnc1C1CCC1**

conformer	shape	energy above the lowest (kJ/mol)
1	N7-C8-C9-C10 -53°	0.0
2	N7-C8-C9-C10 -1°	4.4
3	N7-C8-C9-C10 -126°	8.3

**CC(=O)[C@]12CC[C@H](/N=C/c3nccnc3Br)C[C@@H]1CSC2**

conformer	shape	energy above the lowest (kJ/mol)
1	C1-C2-C4-C5 -75°; C6-C7-N8-C9 123°; N8-C9-C10-N11 -178°; C2 on C4 axial; C21 on C4 equatorial; N8 on C7 equatorial; C19 on C18 equatorial	0.0
2	C1-C2-C4-C5 -76°; C6-C7-N8-C9 127°; N8-C9-C10-N11 -154°; C2 on C4 axial; C21 on C4 equatorial; N8 on C7 equatorial; C19 on C18 equatorial	0.2
3	C1-C2-C4-C5 -53°; C6-C7-N8-C9 120°; N8-C9-C10-N11 159°; C2 on C4 axial; C21 on C4 equatorial; N8 on C7 equatorial; C19 on C18 equatorial	1.7
4	C1-C2-C4-C5 -75°; C6-C7-N8-C9 123°; N8-C9-C10-N11 7°; C2 on C4 axial; C21 on C4 equatorial; N8 on C7 equatorial; C19 on C18 equatorial	2.1
5	C1-C2-C4-C5 -53°; C6-C7-N8-C9 125°; N8-C9-C10-N11 -18°; C2 on C4 axial; C21 on C4 equatorial; N8 on C7 equatorial; C19 on C18 equatorial	3.5

**CC(=O)[C@]12CC[C@H](/N=C\c3nccnc3Br)C[C@@H]1CSC2**

conformer	shape	energy above the lowest (kJ/mol)
1	C1-C2-C4-C5 -76°; C6-C7-N8-C9 135°; N8-C9-C10-N11 44°; C2 on C4 axial; C21 on C4 equatorial; N8 on C7 equatorial; C19 on C18 equatorial	0.0
2	C1-C2-C4-C5 -75°; C6-C7-N8-C9 108°; N8-C9-C10-N11 -49°; C2 on C4 axial; C21 on C4 equatorial; N8 on C7 equatorial; C19 on C18 equatorial	0.8
3	C1-C2-C4-C5 -54°; C6-C7-N8-C9 108°; N8-C9-C10-N11 -50°; C2 on C4 axial; C21 on C4 equatorial; N8 on C7 equatorial; C19 on C18 equatorial	2.2
4	C1-C2-C4-C5 -76°; C6-C7-N8-C9 105°; N8-C9-C10-N11 -102°; C2 on C4 axial; C21 on C4 equatorial; N8 on C7 equatorial; C19 on C18 equatorial	3.1
5	C1-C2-C4-C5 -53°; C6-C7-N8-C9 135°; N8-C9-C10-N11 102°; C2 on C4 axial; C21 on C4 equatorial; N8 on C7 equatorial; C19 on C18 equatorial	3.7

**O=C[C@H](COc1ccccc1)C(F)(F)F**

conformer	shape	energy above the lowest (kJ/mol)
1	O1-C2-C3-C4 12°; C2-C3-C4-O5 76°; C3-C4-O5-C6 -179°; C4-O5-C6-C7 -1°; C2-C3-C12-F13 -173°	0.0
2	O1-C2-C3-C4 -132°; C2-C3-C4-O5 60°; C3-C4-O5-C6 -179°; C4-O5-C6-C7 -179°; C2-C3-C12-F13 -179°	0.6
3	O1-C2-C3-C4 -63°; C2-C3-C4-O5 -58°; C3-C4-O5-C6 178°; C4-O5-C6-C7 0°; C2-C3-C12-F13 56°	1.2
4	O1-C2-C3-C4 9°; C2-C3-C4-O5 77°; C3-C4-O5-C6 77°; C4-O5-C6-C7 -177°; C2-C3-C12-F13 -51°	2.7
5	O1-C2-C3-C4 117°; C2-C3-C4-O5 65°; C3-C4-O5-C6 -179°; C4-O5-C6-C7 -179°; C2-C3-C12-F13 66°	4.6

**CCN1CCO[C@H](CO)C1**

conformer	shape	energy above the lowest (kJ/mol)
1	C1-C2-N3-C4 -67°; O6-C7-C8-O9 59°; C7-C8-O9-H23 -49°; C2 on N3 equatorial; C8 on C7 equatorial	0.0
2	C1-C2-N3-C4 -171°; O6-C7-C8-O9 59°; C7-C8-O9-H23 -49°; C2 on N3 equatorial; C8 on C7 equatorial	0.0
3	C1-C2-N3-C4 -68°; O6-C7-C8-O9 -59°; C7-C8-O9-H23 51°; C2 on N3 equatorial; C8 on C7 equatorial	0.9
4	C1-C2-N3-C4 -172°; O6-C7-C8-O9 -59°; C7-C8-O9-H23 51°; C2 on N3 equatorial; C8 on C7 equatorial	0.9
5	C1-C2-N3-C4 64°; O6-C7-C8-O9 58°; C7-C8-O9-H23 -49°; C2 on N3 equatorial; C8 on C7 equatorial	5.3